**Vibrations (computed, isolated molecules, harmonic)**

NC(=O)N1CNCC[C@H]1C(=O)[C@H]1CCN[C@@H](OCC[N+](=O)[O-])C1, C13H23N5O5:

Frequencies (harmonic, cm-1): 11, 22, 30, 36, 47, 56, 77, 87, 110, 116, 141, 156, 176, 181, 219, 248, 263, 275, 287, 319, 334, 348, 374, 384, 387, 434, 456, 471, 488, 517, 528, 545, 555, 581, 603, 624, 656, 690, 697, 751, 786, 806, 815, 824, 853, 878, 893, 896, 901, 911, 933, 959, 978, 989, 1014, 1022, 1035, 1039, 1082, 1088, 1106, 1115, 1124, 1134, 1142, 1154, 1160, 1170, 1184, 1186, 1192, 1228, 1250, 1252, 1274, 1279, 1287, 1290, 1299, 1313, 1321, 1360, 1363, 1366, 1372, 1376, 1380, 1387, 1391, 1398, 1410, 1416, 1420, 1443, 1453, 1470, 1472, 1484, 1491, 1493, 1496, 1499, 1508, 1510, 1518, 1621, 1634, 1747, 1772, 2973, 2979, 3000, 3015, 3032, 3034, 3036, 3043, 3046, 3056, 3070, 3084, 3094, 3094, 3101, 3104, 3114, 3148, 3179, 3473, 3514, 3582, 3697
Zero-point energy: 1024 kJ/mol
Entropy at 298.15 K (vibrations below 60 cm^-1 counted as 60): 655.4 J/(mol K)
Rotational constants (GHz): 0.509, 0.107, 0.094

NC(=O)N1CNCC[C@H]1C(=O)[C@@H]1CCN[C@H](OCC[N+](=O)[O-])C1, C13H23N5O5:

Frequencies (harmonic, cm-1): 14, 24, 32, 36, 44, 68, 82, 98, 108, 114, 141, 152, 179, 205, 220, 246, 274, 284, 303, 330, 348, 373, 404, 414, 435, 464, 470, 492, 503, 507, 525, 535, 588, 605, 621, 630, 640, 661, 693, 774, 791, 813, 818, 845, 854, 874, 886, 895, 900, 917, 938, 959, 983, 984, 1009, 1019, 1021, 1064, 1091, 1097, 1111, 1121, 1126, 1136, 1144, 1152, 1166, 1178, 1181, 1186, 1196, 1211, 1230, 1251, 1267, 1279, 1286, 1292, 1303, 1308, 1333, 1341, 1349, 1352, 1357, 1363, 1370, 1382, 1388, 1409, 1416, 1428, 1430, 1448, 1455, 1470, 1475, 1481, 1484, 1496, 1498, 1511, 1512, 1516, 1535, 1620, 1640, 1756, 1773, 2893, 2944, 2954, 2984, 3002, 3010, 3046, 3057, 3061, 3062, 3066, 3091, 3098, 3100, 3104, 3122, 3122, 3122, 3180, 3510, 3522, 3549, 3666
Zero-point energy: 1025 kJ/mol
Entropy at 298.15 K (vibrations below 60 cm^-1 counted as 60): 647.2 J/(mol K)
Rotational constants (GHz): 0.395, 0.126, 0.110

NC(=O)N1CNCC[C@H]1C(=O)[C@@H]1CCN[C@@H](OCC[N+](=O)[O-])C1, C13H23N5O5:

Frequencies (harmonic, cm-1): 24, 38, 46, 52, 61, 72, 87, 97, 104, 123, 130, 150, 156, 214, 230, 249, 251, 274, 294, 317, 346, 385, 387, 411, 421, 442, 457, 482, 502, 513, 516, 523, 569, 603, 627, 634, 645, 678, 706, 756, 774, 786, 793, 827, 840, 861, 874, 898, 902, 924, 935, 944, 975, 990, 1004, 1029, 1035, 1062, 1079, 1084, 1090, 1101, 1110, 1126, 1127, 1139, 1155, 1163, 1182, 1195, 1219, 1230, 1240, 1260, 1269, 1276, 1300, 1311, 1315, 1330, 1335, 1347, 1358, 1362, 1371, 1375, 1378, 1386, 1396, 1416, 1423, 1431, 1447, 1448, 1471, 1475, 1481, 1488, 1490, 1493, 1508, 1515, 1516, 1520, 1521, 1614, 1654, 1726, 1759, 2888, 2979, 2987, 3011, 3030, 3045, 3046, 3060, 3069, 3081, 3084, 3090, 3090, 3099, 3102, 3109, 3132, 3135, 3172, 3534, 3547, 3559, 3686
Zero-point energy: 1026 kJ/mol
Entropy at 298.15 K (vibrations below 60 cm^-1 counted as 60): 646.6 J/(mol K)
Rotational constants (GHz): 0.391, 0.195, 0.153